Electron affinities of radicals, calculated (isolated molecules, 298.15 K, machine-learned potential, ±0.02 eV):

radical	anion	electron affinity (eV)
[NH]CCCCCBr	[NH-]CCCCCBr	1.067
[NH]CCCCCC1CC1	[NH-]CCCCCC1CC1	0.888